## Computed reaction enthalpies from bond strengths (isolated molecules, 298.15 K, bond dissociation enthalpies in kJ/mol, from a machine-learned potential, ±2 kJ/mol)

BrCN=CCC1CC1 + methane, C -> bromomethane, CBr + CN=CCC1CC1: ΔH 15.8 kJ/mol
  broken: Br-C in BrCN=CCC1CC1 243.8, C-H in methane, C 438.0
  formed: Br-C in bromomethane, CBr 293.5, C-H in CN=CCC1CC1 372.5